Isomers, computed (gas phase, 298.15 K)

C6H9PS2 (±1.7 kJ/mol):

| isomer | ΔH relative to the lowest isomer listed (kJ/mol) |
| --- | --- |
| CP(C)c1ccc(S)s1 | 6 |
| CS[P@@H]Cc1cccs1 | 0 |

C5H7ClN2 (±1.5 kJ/mol):

| isomer | ΔH relative to the lowest isomer listed (kJ/mol) |
| --- | --- |
| N#C[C@@H]1CCN(Cl)C1 | 55 |
| CN(/C=C/C#N)CCl | 0 |

C10H7N5O3S (±1.2 kJ/mol):

| isomer | ΔH relative to the lowest isomer listed (kJ/mol) |
| --- | --- |
| C#Cc1cnccc1/N=C(/c1nnon1)S(C)(=O)=O | 6 |
| C#Cc1cnccc1/N=C(\c1nnon1)S(C)(=O)=O | 0 |

C11H12 (±0.9 kJ/mol):

| isomer | ΔH relative to the lowest isomer listed (kJ/mol) |
| --- | --- |
| c1ccc2c(c1)C[C@@H]1CC[C@@H]21 | 102 |
| c1ccc2c(c1)C[C@@H]1CC[C@H]21 | 0 |

C7H13N (±0.8 kJ/mol):

| isomer | ΔH relative to the lowest isomer listed (kJ/mol) |
| --- | --- |
| C/C=N\CC1CCC1 | 15 |
| C/C=N/CC1CCC1 | 0 |

C11H16N4O2S (±1.2 kJ/mol):

| isomer | ΔH relative to the lowest isomer listed (kJ/mol) |
| --- | --- |
| O=C(N[C@@H]1SCCC[C@@H]1CCO)c1nccnn1 | 17 |
| O=C(N[C@@H]1SCCC[C@H]1CCO)c1nccnn1 | 0 |

C4H5F3O (±0.8 kJ/mol):

| isomer | ΔH relative to the lowest isomer listed (kJ/mol) |
| --- | --- |
| CO/C=C\C(F)(F)F | 19 |
| CO/C=C/C(F)(F)F | 0 |

C6H8N2O2 (±0.8 kJ/mol):

| isomer | ΔH relative to the lowest isomer listed (kJ/mol) |
| --- | --- |
| N#CC/C=N\C(=O)CCO | 2 |
| N#CC/C=N/C(=O)CCO | 0 |